Reaction energies, calculated (isolated molecules, 298.15 K, from a machine-learned potential, ±3 kJ/mol)

reaction                                                     reaction enthalpy (kJ/mol)  Gibbs energy of reaction (kJ/mol)
NC(=O)c1cc(N)cc(Br)c1 + Cl = NC(=O)c1cc(N)cc(Cl)c1 + Br      4.6                         4.6
NC(=O)c1cc(N)cc(Br)c1 + O = N + Nc1cc(Br)cc(C(=O)O)c1        1.7                         2.3
NC(=O)c1cc(N)cc(Br)c1 + C = Cc1cc(N)cc(Br)c1 + NC=O          34.0                        20.7
NC(=O)c1cc(N)cc(Br)c1 + ClCl = NC(=O)c1cc(Br)cc(N)c1Cl + Cl  -109.7                      -107.2